Computed isomers (gas phase, 298.15 K)

C11H8N2O (±0.01 eV):

isomer,enthalpy above the lowest of these (eV)
N#Cc1ccc(/C=C/C=N/C=O)cc1,0.000
N#Cc1ccc(/C=C/C=N\C=O)cc1,0.076
N#Cc1ccc(/C=C\C=N\C=O)cc1,0.129
N#Cc1ccc(/C=C\C=N/C=O)cc1,0.228

C13H15NO (±0.03 eV):

isomer,enthalpy above the lowest of these (eV)
CC(C)(C)c1c[nH]c2cc(C=O)ccc12,0.000
Nc1ccc(CCCc2ccco2)cc1,0.701
O=C(CC1CC1)/N=C/Cc1ccccc1,1.510

C13H16FNO (±0.011 eV):

isomer,enthalpy above the lowest of these (eV)
C=CO[C@H](/C=C/c1ccc(F)cc1)N(C)C,0.000
C=CO[C@H](/C=C\c1ccc(F)cc1)N(C)C,0.014

C10H16FN3O3S3 (±0.013 eV):

isomer,enthalpy above the lowest of these (eV)
COC(C)(C)[C@H]1S[C@H](F)[C@@H](NS(=O)(=O)c2cnc[nH]2)S1,0.000
COC(C)(C)[C@@H]1S[C@H](F)[C@H](NS(=O)(=O)c2cnc[nH]2)S1,0.218
COC(C)(C)[C@H]1S[C@@H](F)[C@H](NS(=O)(=O)c2cnc[nH]2)S1,0.222
COC(C)(C)[C@H]1S[C@H](F)[C@H](NS(=O)(=O)c2cnc[nH]2)S1,0.256

C11H15NO (±0.02 eV):

isomer,enthalpy above the lowest of these (eV)
CC(C)c1cccc(CC(N)=O)c1,0.000
CCCc1cccc(NC(C)=O)c1,0.192
CCC(=O)Nc1cccc(CC)c1,0.200
CC(=O)CCc1cccc(CN)c1,0.844

C6H11NOS (±0.008 eV):

isomer,enthalpy above the lowest of these (eV)
CC/C=N/C(=O)CSC,0.000
CC/C=N\C(=O)CSC,0.052